Vibrations, computed (isolated molecules, harmonic)

CC(C)[C@@H](Br)CO, C5H11BrO:

Frequencies (harmonic, cm-1): 70, 127, 176, 188, 224, 240, 267, 336, 380, 430, 451, 497, 631, 843, 933, 954, 975, 991, 1068, 1092, 1116, 1164, 1198, 1223, 1272, 1290, 1361, 1364, 1401, 1411, 1426, 1431, 1495, 1499, 1505, 1513, 1519, 2999, 3034, 3038, 3044, 3085, 3105, 3115, 3118, 3121, 3125, 3802
Zero-point energy: 98.1 kcal/mol
Entropy at 298.15 K (vibrations below 60 cm^-1 counted as 60): 392.0 J/(mol K)
Rotational constants (GHz): 1.872, 1.432, 0.986

CC(=O)[C@@H](C=O)/C=C\c1ccc(C#N)cc1, C13H11NO2:

Frequencies (harmonic, cm-1): 20, 35, 54, 64, 92, 107, 136, 161, 171, 193, 225, 258, 292, 381, 404, 406, 412, 473, 514, 547, 563, 591, 598, 630, 660, 712, 746, 778, 830, 859, 877, 881, 965, 982, 991, 1004, 1007, 1027, 1039, 1085, 1094, 1136, 1186, 1198, 1212, 1231, 1243, 1269, 1317, 1338, 1348, 1398, 1400, 1424, 1443, 1471, 1482, 1547, 1600, 1657, 1684, 1760, 1784, 2279, 2978, 3041, 3110, 3110, 3153, 3168, 3180, 3185, 3201, 3211, 3214
Zero-point energy: 129.8 kcal/mol
Entropy at 298.15 K (vibrations below 60 cm^-1 counted as 60): 524.1 J/(mol K)
Rotational constants (GHz): 1.086, 0.244, 0.233